**Computed dissociation curves (gas phase, molecules kept rigid in the shapes that they have in contact, zero with the same shapes far apart, ±0.004 eV)**

acetaldehyde (CC=O) and glyoxal (O=CC=O), O···C:

distance (Å): interaction energy (eV)
2.42: -0.100
2.62: -0.197
2.82: -0.219
3.02: -0.206
3.22: -0.182
3.52: -0.142
3.82: -0.108
4.32: -0.069
4.82: -0.046
5.82: -0.022
6.82: -0.011
8.82: -0.004

N#CCC(O)O and furan (c1ccoc1), H···O:

1.54: -0.077
1.74: -0.252
1.94: -0.289
2.14: -0.269
2.34: -0.230
2.64: -0.170
2.94: -0.120
3.44: -0.066
3.94: -0.036
4.94: -0.011
5.94: -0.003
7.94: 0.000

CN(CS)N=O and pyridine (c1ccncc1), S···C:

3.22: -0.132
3.42: -0.217
3.62: -0.237
3.82: -0.226
4.02: -0.202
4.32: -0.163
4.62: -0.128
5.12: -0.085
5.62: -0.058
6.62: -0.030
7.62: -0.018
9.62: -0.008

C=C(C)[C@@H](C)Cl and phenol (Oc1ccccc1), Cl···H:

2.04: -0.133
2.24: -0.237
2.44: -0.261
2.64: -0.248
2.84: -0.220
3.14: -0.173
3.44: -0.131
3.94: -0.081
4.44: -0.051
5.44: -0.022
6.44: -0.012
8.44: -0.004

CC=C=CCO and pyrrole (c1cc[nH]c1), C···N:

2.89: -0.074
3.09: -0.152
3.29: -0.170
3.49: -0.160
3.69: -0.140
3.99: -0.107
4.29: -0.079
4.79: -0.048
5.29: -0.029
6.29: -0.012
7.29: -0.007
9.29: -0.003

NC/C=N/O and acetonitrile (CC#N), H···N:

1.65: -0.098
1.85: -0.252
2.05: -0.285
2.25: -0.267
2.45: -0.231
2.75: -0.174
3.05: -0.127
3.55: -0.076
4.05: -0.047
5.05: -0.019
6.05: -0.008
8.05: -0.002